**Reaction thermochemistry (computed, gas phase, 298.15 K, ±0.7 kcal/mol)**

reaction: heat of reaction (kcal/mol)
- CC(=O)NCC#CCCO + water (O) -> acetic acid (CC(=O)O) + NCC#CCCO: 6.1
- CC(=O)NCC#CCCO + chlorine (ClCl) -> CC(=O)NCC#CCC(O)Cl + hydrogen chloride (Cl): -33.8
- CC(=O)NCC#CCN + methane (C) -> ethane (CC) + NCC#CCNC=O: 8.9
- CC(=O)NCC#CCN + water (O) -> acetic acid (CC(=O)O) + NCC#CCN: 4.6
- CC(=O)NCC#CCN(C)C + chlorine (ClCl) -> CC(=O)NCC#CC(Cl)N(C)C + hydrogen chloride (Cl): -32.4
- CC(=O)NCC#CCN(C)C + hydrogen ([H][H]) -> CC(=O)NCC=CCN(C)C: -41.8
- CC(=O)NCC#CCNC(C)=O + water (O) -> CC(=O)NCC#CCN + acetic acid (CC(=O)O): 4.4
- CC(=O)NCC#CCNC(C)=O + chlorine (ClCl) -> CC(=O)NCC#CC(Cl)NC(C)=O + hydrogen chloride (Cl): -28.0
- CC(=O)NCC#CCS + methane (C) -> C#CCS + CCNC(C)=O: 4.3
- CC(=O)NCC#CCS + hydrogen ([H][H]) -> CC(=O)NCC=CCS: -43.1
- CC(=O)NCC#CCS(C)(=O)=O + chlorine (ClCl) -> CS(=O)(=O)CC#CCNC(=O)CCl + hydrogen chloride (Cl): -24.0
- CC(=O)NCC#CCS(C)(=O)=O + methane (C) -> ethane (CC) + CS(=O)(=O)CC#CCNC=O: 10.8
- CC(=O)OCC#CCC(=O)O + chlorine (ClCl) -> CC(=O)OCC#CC(Cl)C(=O)O + hydrogen chloride (Cl): -21.5
- CC(=O)OCC#CCC(=O)O + hydrogen ([H][H]) -> CC(=O)OCC=CCC(=O)O: -43.0
- CC(=O)OCC#CCC(C)C + hydrogen ([H][H]) -> CC(=O)OCC=CCC(C)C: -41.3
- CC(=O)OCC#CCC(C)C + chlorine (ClCl) -> CC(=O)OCC#CC(Cl)C(C)C + hydrogen chloride (Cl): -28.1